# Electron affinities of radicals (calculated, gas phase, 298.15 K, from a machine-learned potential, ±3 kJ/mol)

radical	anion	electron affinity (kJ/mol)
N#C[C]1CCC(C(F)=CC2CCCC2)C1	N#C[C-]1CCC(C(F)=CC2CCCC2)C1	122
CC1NC([N]CO)C(NC(=O)c2ccccc2S(C)(=O)=O)CO1	CC1NC([N-]CO)C(NC(=O)c2ccccc2S(C)(=O)=O)CO1	190
CC([NH])(O)c1ccc(C#N)cc1	CC([NH-])(O)c1ccc(C#N)cc1	207
CC1[N]C(NCO)C(NC(=O)c2ccccc2S(C)(=O)=O)CO1	CC1[N-]C(NCO)C(NC(=O)c2ccccc2S(C)(=O)=O)CO1	230
CC1NC(NC[O])C(NC(=O)c2ccccc2S(C)(=O)=O)CO1	CC1NC(NC[O-])C(NC(=O)c2ccccc2S(C)(=O)=O)CO1	255
CC(N)([O])c1ccc(C#N)cc1	CC(N)([O-])c1ccc(C#N)cc1	273
[CH2]S(=O)(=O)c1ccccc1C(=O)NC1COC(C)NC1NCO	[CH2-]S(=O)(=O)c1ccccc1C(=O)NC1COC(C)NC1NCO	277
C[Si](C)(C)[N]C(=O)O	C[Si](C)(C)[N-]C(=O)O	307
CC1NC(NCO)C([N]C(=O)c2ccccc2S(C)(=O)=O)CO1	CC1NC(NCO)C([N-]C(=O)c2ccccc2S(C)(=O)=O)CO1	334
C[Si](C)(C)NC([O])=O	C[Si](C)(C)NC(=O)[O-]	336